# Enthalpies of homolysis, calculated (gas phase, 298.15 K, from a machine-learned potential, ±2 kJ/mol)

## COC(=O)C1CCC(C(C)(C)C)CC1

bond: radicals formed; enthalpy of homolysis (kJ/mol)
- C-O: methyl radical ([CH3]) + CC(C)(C)C1CCC(C([O])=O)CC1; 364.6
- C-O: methoxy radical (C[O]) + CC(C)(C)C1CCC([C]=O)CC1; 418.4
- C-C: CO[C]=O + CC(C)(C)C1CC[CH]CC1; 389.1
- C-C: COC(=O)C1CC[CH]CC1 + tert-butyl radical (C[C](C)C); 348.9
- C-C: COC(=O)C1CCC([C](C)C)CC1 + methyl radical ([CH3]); 357.8
- C-H: [CH2]OC(=O)C1CCC(C(C)(C)C)CC1 + hydrogen atom ([H]); 414.9
- C-H: COC(=O)[C]1CCC(C(C)(C)C)CC1 + hydrogen atom ([H]); 381.0
- C-H: COC(=O)C1[CH]CC(C(C)(C)C)CC1 + hydrogen atom ([H]); 416.8
- C-H: COC(=O)C1C[CH]C(C(C)(C)C)CC1 + hydrogen atom ([H]); 411.9
- C-H: COC(=O)C1CC[C](C(C)(C)C)CC1 + hydrogen atom ([H]); 408.1
- C-H: [CH2]C(C)(C)C1CCC(C(=O)OC)CC1 + hydrogen atom ([H]); 425.0

## COC(=O)c1cc2ccc(C#N)cc2o1

- C-O: methyl radical ([CH3]) + N#Cc1ccc2cc(C([O])=O)oc2c1; 376.5
- C-O: methoxy radical (C[O]) + N#Cc1ccc2cc([C]=O)oc2c1; 421.9
- C-C: CO[C]=O + N#Cc1ccc2c[c]oc2c1; 471.2
- C-C: COC(=O)c1cc2cc[c]cc2o1 + [C]#N; 558.3
- C-H: [CH2]OC(=O)c1cc2ccc(C#N)cc2o1 + hydrogen atom ([H]); 416.7
- C-H: COC(=O)c1[c]c2ccc(C#N)cc2o1 + hydrogen atom ([H]); 508.6
- C-H: COC(=O)c1cc2[c]cc(C#N)cc2o1 + hydrogen atom ([H]); 478.6
- C-H: COC(=O)c1cc2c[c]c(C#N)cc2o1 + hydrogen atom ([H]); 481.8
- C-H: COC(=O)c1cc2ccc(C#N)[c]c2o1 + hydrogen atom ([H]); 490.3

## O=S(=O)(CF)NCO

- C-S: O=[S](=O)NCO + [CH2]F; 303.0
- C-F: [CH2]S(=O)(=O)NCO + fluorine atom ([F]); 454.9
- N-S: O=[S](=O)CF + [NH]CO; 325.8
- C-N: [NH]S(=O)(=O)CF + [CH2]O; 395.7
- C-O: [CH2]NS(=O)(=O)CF + hydroxyl radical ([OH]); 398.8
- C-H: O=S(=O)([CH]F)NCO + hydrogen atom ([H]); 423.1
- N-H: O=S(=O)(CF)[N]CO + hydrogen atom ([H]); 446.1
- C-H: O=S(=O)(CF)N[CH]O + hydrogen atom ([H]); 400.1
- O-H: [O]CNS(=O)(=O)CF + hydrogen atom ([H]); 449.8

## Clc1cccc(C=CCBr)c1

- C-Cl: chlorine atom ([Cl]) + BrCC=Cc1c[c]ccc1; 404.9
- C-C: Clc1c[c]ccc1 + [CH]=CCBr; 491.4
- C-C: [CH]=Cc1cccc(Cl)c1 + [CH2]Br; 423.1
- C-Br: [CH2]C=Cc1cccc(Cl)c1 + bromine atom ([Br]); 216.7
- C-H: Clc1[c]ccc(C=CCBr)c1 + hydrogen atom ([H]); 480.6
- C-H: Clc1c[c]cc(C=CCBr)c1 + hydrogen atom ([H]); 472.5
- C-H: Clc1cc[c]c(C=CCBr)c1 + hydrogen atom ([H]); 472.5
- C-H: Clc1cccc([C]=CCBr)c1 + hydrogen atom ([H]); 438.1
- C-H: Clc1cccc(C=[C]CBr)c1 + hydrogen atom ([H]); 448.3
- C-H: Clc1cccc(C=C[CH]Br)c1 + hydrogen atom ([H]); 340.8
- C-H: Clc1[c]c(C=CCBr)ccc1 + hydrogen atom ([H]); 476.6